**Isomers (calculated, gas phase, 298.15 K)**

C6H9ClN4O2S4 (±1.1 kJ/mol):

isomer                                     enthalpy above the lowest of these (kJ/mol)
CS(=O)(=O)[C@@]1(Cl)NC[C@@H](Sc2nnsn2)CS1  0
CS(=O)(=O)[C@@]1(Cl)NC[C@H](Sc2nnsn2)CS1   0

C12H17BO (±3 kJ/mol):

isomer                enthalpy above the lowest of these (kJ/mol)
COc1ccc(BCC2CCC2)cc1  0
COc1ccc(CBC2CCC2)cc1  23

C9H12O2 (±0.9 kJ/mol):

isomer              enthalpy above the lowest of these (kJ/mol)
C#CCCOC(=O)/C=C/CC  0
C#CCCOC(=O)/C=C\CC  9

C17H25N3 (±1.3 kJ/mol):

isomer                                               enthalpy above the lowest of these (kJ/mol)
C[C@@H](/C=C\c1nccnn1)[C@@H]1CC[C@@H]2CCCC[C@@H]2C1  0
C[C@@H](/C=C/c1nccnn1)[C@@H]1CC[C@@H]2CCCC[C@@H]2C1  13
C[C@@H](/C=C/c1nccnn1)[C@@H]1CC[C@H]2CCCC[C@H]2C1    21
C[C@@H](/C=C\c1nccnn1)[C@@H]1CC[C@H]2CCCC[C@H]2C1    26

C6H10N2O2 (±0.8 kJ/mol):

isomer                           enthalpy above the lowest of these (kJ/mol)
CC(=O)N[N@@]1C[C@@H]1[C@H]1CO1   0
CC(=O)N[N@@]1C[C@@H]1[C@@H]1CO1  1
CC(=O)N[N@@]1C[C@H]1[C@H]1CO1    3
CC(=O)N[N@@]1C[C@H]1[C@@H]1CO1   7

C11H24N2 (±2 kJ/mol):

isomer                          enthalpy above the lowest of these (kJ/mol)
CC(C)(C)[C@@H]1CCNCC[C@H]1CN    0
CN(C)[C@H]1CC[C@](C)(N(C)C)CC1  43